# Geometry (calculated, gas phase, Å, at the energy minimum)

## Nc1ccc([SiH2]OCBr)cc1, C7H10BrNOSi

Rotational constants (GHz): 1.260, 0.341, 0.292

21
Nc1ccc([SiH2]OCBr)cc1
Si 1.2928 1.7723 -1.1657
C 2.8939 -0.3669 -1.1928
H -0.7271 -0.5287 2.7680
C -1.1291 0.3096 -0.9716
C -2.0867 -0.4641 -0.3355
C 0.1087 0.4800 1.0703
H 0.9634 0.8336 1.6340
H 1.9477 2.7079 -0.2358
Br 3.9699 0.0535 0.4161
H -2.6379 -1.9694 2.5155
O 2.4367 0.7571 -1.8253
H -3.4957 -2.0970 1.0879
C -1.9522 -0.7779 1.0202
H -2.9484 -0.8227 -0.8839
H 3.5741 -0.9069 -1.8398
N -2.9378 -1.5030 1.6768
H 2.0960 -0.9994 -0.8106
H -1.2617 0.5377 -2.0222
C -0.8410 -0.2951 1.7172
H 0.7423 2.4769 -2.3333
C -0.0080 0.8025 -0.2892

## CC(C)c1scc(O)c1CCO, C9H14O2S

Rotational constants (GHz): 1.136, 0.629, 0.464

26
CC(C)c1scc(O)c1CCO
H -2.2896 -2.1749 -1.5151
H 1.1469 2.5033 -1.6520
H 3.3346 -0.5171 -1.3204
H 0.9340 0.0306 -1.6510
C -0.4822 -0.1908 0.6737
H 2.5512 2.3869 -0.5907
H -2.6888 -0.8195 1.7634
H -0.9916 -2.2621 0.6204
C 1.4866 0.5155 -0.8419
C 2.6701 -0.3788 -0.4668
C -1.1168 0.2211 1.8925
O -2.1464 -0.4480 2.4747
H -0.0686 -1.7125 -0.7644
C -0.8681 -1.4314 -0.0790
C -0.5580 1.3372 2.4403
H -2.1066 -0.4057 -1.5088
H 2.6302 1.7224 -2.2190
H -4.0159 -0.8793 -0.4110
H 2.3331 -1.3575 -0.1270
H 3.2400 0.0774 0.3428
H -0.8600 1.8456 3.3388
C -2.1497 -1.2975 -0.8800
O -3.2358 -1.1978 0.0444
S 0.7356 1.9138 1.4762
C 0.5379 0.6546 0.3179
C 1.9778 1.8643 -1.3578